Reaction enthalpies from bond strengths, calculated (gas phase, 298.15 K, bond dissociation enthalpies in kcal/mol, ±0.5 kcal/mol)

CC(C)(C)CS(C)(=O)=O + CCl (chloromethane) → CCC(C)(C)CS(C)(=O)=O + Cl (hydrogen chloride)
Broken: C-H in CC(C)(C)CS(C)(=O)=O 102.6, C-Cl in CCl (chloromethane) 83.6
Formed: C-C in CCC(C)(C)CS(C)(=O)=O 90.0, H-Cl in Cl (hydrogen chloride) 103.0
ΔH = 186.2 - 193.0 = -6.8 kcal/mol